## Calculated reaction enthalpies from bond strengths (gas phase, 298.15 K, bond dissociation enthalpies in kJ/mol, ±1.9 kJ/mol)

C=C(C#N)C1CO1 + methane, C -> C=C(C)C#N + ethylene oxide, C1CO1: ΔH 22.4 kJ/mol
  broken: C-C in C=C(C#N)C1CO1 429.0, C-H in methane, C 438.0
  formed: C-C in C=C(C)C#N 409.8, C-H in ethylene oxide, C1CO1 434.8